One bond to hydrogen stretched or pressed: computed positions (Å) and forces (eV/Å, ±0.009); atoms in the order of the SMILES, hydrogens last

molecule,bond,relaxed length (Å),length (Å),"force on H, away from its neighbour (eV/Å)",energy above the relaxed shape (eV)
COC(O)(O)CN,C1–H10,1.09,1.19,-2.65,0.16
C#C/C=C/S[C@H](C=C)N(C)C,C11–H22,1.09,1.43,-4.15,0.94

COC(O)(O)CN:

atom,x (Å),y (Å),z (Å),Fx (eV/Å),Fy (eV/Å),Fz (eV/Å)
C1,1.28,-1.09,1.47,0.94,1.70,1.28
O2,0.06,-0.60,0.92,0.15,-0.03,0.09
C3,0.22,0.44,0.00,0.05,0.03,-0.02
O4,0.82,1.52,0.63,-0.04,0.00,-0.02
O5,1.03,0.08,-1.08,0.00,0.02,0.04
C6,-1.18,0.77,-0.49,-0.01,0.04,-0.01
N7,-1.63,-0.34,-1.32,-0.02,0.01,0.00
H8,1.95,-1.42,0.68,0.04,0.09,0.04
H9,1.00,-1.93,2.09,0.03,0.07,0.07
H10,1.81,-0.25,2.13,-1.16,-1.88,-1.46
H11,1.47,1.87,0.01,0.01,0.00,0.00
H12,0.44,-0.38,-1.69,-0.01,-0.02,-0.02
H13,-1.80,0.98,0.38,0.01,-0.01,-0.01
H14,-1.11,1.67,-1.10,0.00,-0.02,0.01
H15,-1.87,-1.13,-0.74,0.00,-0.01,0.00
H16,-2.46,-0.09,-1.84,0.02,0.00,0.01

C#C/C=C/S[C@H](C=C)N(C)C:

atom,x (Å),y (Å),z (Å),Fx (eV/Å),Fy (eV/Å),Fz (eV/Å)
C1,-0.61,0.51,-4.81,0.00,0.04,-0.06
C2,-0.81,-0.11,-3.80,-0.01,-0.03,0.06
C3,-1.04,-0.87,-2.61,-0.01,0.01,-0.01
C4,-1.01,-0.31,-1.39,-0.02,0.02,-0.03
S5,-1.38,-1.20,0.06,0.00,0.03,0.06
C6,-0.63,-0.12,1.38,-0.19,0.01,-0.09
C7,-1.04,1.31,1.17,0.05,0.00,0.03
C8,-0.25,2.36,1.39,0.00,0.01,0.00
N9,0.77,-0.31,1.63,0.37,-0.20,-0.67
C10,1.04,-1.58,2.28,0.04,-0.03,0.10
C11,1.62,-0.15,0.46,-0.59,-2.49,-1.68
H12,-0.45,1.07,-5.70,0.00,-0.02,0.03
H13,-1.24,-1.92,-2.73,0.00,0.00,0.00
H14,-0.80,0.75,-1.28,0.00,-0.01,0.00
H15,-1.17,-0.49,2.26,0.01,0.00,0.00
H16,-2.06,1.46,0.85,-0.02,-0.01,0.00
H17,0.77,2.24,1.73,0.00,0.01,0.00
H18,-0.62,3.37,1.25,0.00,-0.01,0.00
H19,2.10,-1.62,2.54,-0.03,0.00,-0.02
H20,0.81,-2.43,1.64,0.01,0.05,-0.03
H21,0.46,-1.65,3.20,0.00,0.02,0.01
H22,1.46,-1.22,-0.47,0.52,3.12,2.69
H23,2.66,-0.12,0.79,-0.05,-0.28,-0.17
H24,1.39,0.79,-0.05,-0.10,-0.21,-0.21